**Calculated enthalpies of isomers of C10H13BrN2O2 (isolated molecules, 298.15 K, from a machine-learned potential, ±0.2 kcal/mol)**

{"isomer": "C[C@@H]1C[C@@H]2[C@H](C#N)[C@H](Br)C[C@]2([N+](=O)[O-])C1", "enthalpy_above_the_lowest_of_these_kcal_per_mol": 0.0}
{"isomer": "C[C@@H]1C[C@@H]2[C@@H](C#N)[C@@H](Br)C[C@]2([N+](=O)[O-])C1", "enthalpy_above_the_lowest_of_these_kcal_per_mol": 1.0}
{"isomer": "C[C@@H]1C[C@@H]2[C@@H](C#N)[C@H](Br)C[C@@]2([N+](=O)[O-])C1", "enthalpy_above_the_lowest_of_these_kcal_per_mol": 11.8}
{"isomer": "C[C@@H]1C[C@@H]2[C@H](C#N)[C@@H](Br)C[C@@]2([N+](=O)[O-])C1", "enthalpy_above_the_lowest_of_these_kcal_per_mol": 12.2}